Conformers of NC(=O)[C@H]1C=CCC[C@H]1C1CC1, calculated (isolated molecules, atoms numbered as in the SMILES, hydrogens last, ±0.4 kJ/mol)

conformer	shape	ΔE (kJ/mol)
1	H13-N1-C2-O3 10°; N1-C2-C4-C5 -18°; C8-C9-C10-C11 -78°	0.0
2	H13-N1-C2-O3 -9°; N1-C2-C4-C5 128°; C8-C9-C10-C11 -157°	2.3
3	H13-N1-C2-O3 -171°; N1-C2-C4-C5 159°; C8-C9-C10-C11 -73°	5.5
4	H13-N1-C2-O3 -165°; N1-C2-C4-C5 -40°; C8-C9-C10-C11 29°	5.9